**Conformers of CNc1cc(CN)cc2nc(SC)sc12 (calculated, isolated molecules, atoms numbered as in the SMILES, hydrogens last, ±0.4 kJ/mol)**

conformer	shape	ΔE (kJ/mol)
1	C1-N2-C3-C4 13°; C4-C5-C6-N7 46°; C5-C6-N7-H23 -179°; N10-C11-S12-C13 1°	0.0
2	C1-N2-C3-C4 13°; C4-C5-C6-N7 87°; C5-C6-N7-H23 58°; N10-C11-S12-C13 1°	0.8
3	C1-N2-C3-C4 -13°; C4-C5-C6-N7 153°; C5-C6-N7-H23 -66°; N10-C11-S12-C13 -1°	2.6
4	C1-N2-C3-C4 133°; C4-C5-C6-N7 43°; C5-C6-N7-H23 65°; N10-C11-S12-C13 0°	9.3
5	C1-N2-C3-C4 137°; C4-C5-C6-N7 87°; C5-C6-N7-H23 -58°; N10-C11-S12-C13 1°	10.3